# Computed bond dissociation enthalpies (gas phase, 298.15 K, some bonds left out, from a machine-learned potential, ±2 kJ/mol)

## CC(C)CNS(=O)(=O)CC1CC1

| bond | radicals formed | bond dissociation enthalpy (kJ/mol) |
| --- | --- | --- |
| C-C | methyl radical, [CH3] + C[CH]CNS(=O)(=O)CC1CC1 | 373.3 |
| C-C | isopropyl radical, C[CH]C + [CH2]NS(=O)(=O)CC1CC1 | 354.1 |
| C-N | [CH2]C(C)C + [NH]S(=O)(=O)CC1CC1 | 373.9 |
| N-S | CC(C)C[NH] + O=[S](=O)CC1CC1 | 311.8 |
| C-S | CC(C)CN[S](=O)=O + [CH2]C1CC1 | 300.4 |
| C-C | [CH2]S(=O)(=O)NCC(C)C + [CH]1CC1 | 424.9 |
| C-H | [CH2]C(C)CNS(=O)(=O)CC1CC1 + hydrogen atom, [H] | 426.8 |
| C-H | C[C](C)CNS(=O)(=O)CC1CC1 + hydrogen atom, [H] | 407.5 |
| C-H | CC(C)[CH]NS(=O)(=O)CC1CC1 + hydrogen atom, [H] | 400.0 |
| N-H | CC(C)C[N]S(=O)(=O)CC1CC1 + hydrogen atom, [H] | 418.1 |
| C-H | CC(C)CNS(=O)(=O)[CH]C1CC1 + hydrogen atom, [H] | 409.8 |
| C-H | CC(C)CNS(=O)(=O)C[C]1CC1 + hydrogen atom, [H] | 452.3 |
| C-H | CC(C)CNS(=O)(=O)CC1[CH]C1 + hydrogen atom, [H] | 456.8 |

## O=COc1cscc1S

| bond | radicals formed | bond dissociation enthalpy (kJ/mol) |
| --- | --- | --- |
| C-O | formyl radical, [CH]=O + [O]c1cscc1S | 287.6 |
| C-O | [O]C=O + Sc1[c]csc1 | 438.3 |
| C-S | O=COc1[c]csc1 + sulfanyl radical, [SH] | 383.0 |
| C-H | O=[C]Oc1cscc1S + hydrogen atom, [H] | 416.0 |
| C-H | O=COc1cs[c]c1S + hydrogen atom, [H] | 497.0 |
| S-H | O=COc1cscc1[S] + hydrogen atom, [H] | 332.1 |

## CC(=O)OCC(N)=O

| bond | radicals formed | bond dissociation enthalpy (kJ/mol) |
| --- | --- | --- |
| C-C | methyl radical, [CH3] + NC(=O)CO[C]=O | 397.5 |
| C-O | acetyl radical, C[C]=O + NC(=O)C[O] | 409.7 |
| C-O | CC([O])=O + [CH2]C(N)=O | 353.2 |
| C-C | [CH2]OC(C)=O + N[C]=O | 358.8 |
| C-N | CC(=O)OC[C]=O + amino radical, [NH2] | 418.0 |
| C-H | [CH2]C(=O)OCC(N)=O + hydrogen atom, [H] | 412.8 |
| C-H | CC(=O)O[CH]C(N)=O + hydrogen atom, [H] | 388.3 |
| N-H | CC(=O)OCC([NH])=O + hydrogen atom, [H] | 473.9 |

## C=CCC(Br)CCc1ccc(C(F)(F)F)cc1

| bond | radicals formed | bond dissociation enthalpy (kJ/mol) |
| --- | --- | --- |
| C-C | vinyl radical, [CH]=C + [CH2]C(Br)CCc1ccc(C(F)(F)F)cc1 | 412.4 |
| C-C | allyl radical, [CH2]C=C + FC(F)(F)c1ccc(CC[CH]Br)cc1 | 314.7 |
| C-Br | C=CC[CH]CCc1ccc(C(F)(F)F)cc1 + bromine atom, [Br] | 303.4 |
| C-C | C=CC[CH]Br + [CH2]Cc1ccc(C(F)(F)F)cc1 | 381.8 |
| C-C | [CH2]C(Br)CC=C + [CH2]c1ccc(C(F)(F)F)cc1 | 322.2 |
| C-C | [CH2]CC(Br)CC=C + FC(F)(F)c1cc[c]cc1 | 439.1 |
| C-C | C=CCC(Br)CCc1cc[c]cc1 + F[C](F)F | 464.4 |
| C-F | C=CCC(Br)CCc1ccc([C](F)F)cc1 + fluorine atom, [F] | 500.2 |
| C-H | [CH]=CCC(Br)CCc1ccc(C(F)(F)F)cc1 + hydrogen atom, [H] | 465.7 |
| C-H | C=[C]CC(Br)CCc1ccc(C(F)(F)F)cc1 + hydrogen atom, [H] | 453.0 |
| C-H | C=C[CH]C(Br)CCc1ccc(C(F)(F)F)cc1 + hydrogen atom, [H] | 354.5 |
| C-H | C=CC[C](Br)CCc1ccc(C(F)(F)F)cc1 + hydrogen atom, [H] | 405.9 |
| C-H | C=CCC(Br)[CH]Cc1ccc(C(F)(F)F)cc1 + hydrogen atom, [H] | 404.2 |
| C-H | C=CCC(Br)C[CH]c1ccc(C(F)(F)F)cc1 + hydrogen atom, [H] | 372.5 |
| C-H | C=CCC(Br)CCc1[c]cc(C(F)(F)F)cc1 + hydrogen atom, [H] | 472.9 |
| C-H | C=CCC(Br)CCc1c[c]c(C(F)(F)F)cc1 + hydrogen atom, [H] | 477.3 |

## phenoxycyclopropane, c1ccc(OC2CC2)cc1

| bond | radicals formed | bond dissociation enthalpy (kJ/mol) |
| --- | --- | --- |
| C-O | phenyl radical, [c]1ccccc1 + [O]C1CC1 | 374.9 |
| C-O | phenoxy radical, [O]c1ccccc1 + [CH]1CC1 | 317.0 |
| C-H | [c]1ccc(OC2CC2)cc1 + hydrogen atom, [H] | 475.4 |
| C-H | [c]1cccc(OC2CC2)c1 + hydrogen atom, [H] | 470.1 |
| C-H | [c]1ccccc1OC1CC1 + hydrogen atom, [H] | 473.1 |
| C-H | c1ccc(O[C]2CC2)cc1 + hydrogen atom, [H] | 435.5 |
| C-H | [CH]1CC1Oc1ccccc1 + hydrogen atom, [H] | 455.8 |

## N=C(CF)CC1CO1

| bond | radicals formed | bond dissociation enthalpy (kJ/mol) |
| --- | --- | --- |
| C-C | N=[C]CC1CO1 + [CH2]F | 378.5 |
| C-F | [CH2]C(=N)CC1CO1 + fluorine atom, [F] | 431.2 |
| C-C | N=[C]CF + [CH2]C1CO1 | 372.2 |
| C-C | [CH2]C(=N)CF + [CH]1CO1 | 368.7 |
| N-H | [N]=C(CF)CC1CO1 + hydrogen atom, [H] | 390.1 |
| C-H | N=C([CH]F)CC1CO1 + hydrogen atom, [H] | 376.3 |
| C-H | N=C([CH]C1CO1)CF + hydrogen atom, [H] | 382.5 |
| C-H | N=C(CF)C[C]1CO1 + hydrogen atom, [H] | 429.7 |
| C-H | N=C(CF)CC1[CH]O1 + hydrogen atom, [H] | 435.3 |